Enthalpies of isomers (calculated, isolated molecules, 298.15 K):

C4H7NOS (±0.17 kcal/mol):

isomer: ΔH relative to the lowest isomer listed (kcal/mol)
C[C@H]1C(=O)N[C@H]1S: 0.5
C[C@H]1C(=O)N[C@@H]1S: 0.0

C5H4N2S2 (±0.4 kcal/mol):

C#Cc1nsnc1SC: 34.1
CSc1csc(C#N)n1: 4.1
CSc1nc(C#N)cs1: 0.0

C7H9NO2S (±0.2 kcal/mol):

CS/C(Cc1ccco1)=N\O: 2.0
CS/C(Cc1ccco1)=N/O: 0.0